Computed reaction thermochemistry (isolated molecules, 298.15 K, ±3 kJ/mol)

reaction	ΔH (kJ/mol)
O=C(OCCc1ccccc1)C(O)CO + ClCl = O=C(OCCc1ccc(Cl)cc1)C(O)CO + Cl	-124
O=C(OCCc1ccccc1)C(O)CO + O[N+](=O)[O-] = O=C(OCCc1ccc([N+](=O)[O-])cc1)C(O)CO + O	-129
O=C(OCCc1ccccc1)C(O)Cl + ClCl = O=C(OCC(Cl)c1ccccc1)C(O)Cl + Cl	-117
O=C(OCCc1ccccc1)C(O)Cl + ClCl = O=C(OCCc1cccc(Cl)c1)C(O)Cl + Cl	-123
O=C(OCCc1ccccc1)C(O)O + O = O=C(O)C(O)O + OCCc1ccccc1	23
O=C(OCCc1ccccc1)C(O)O + ClCl = O=C(OCCc1cccc(Cl)c1)C(O)O + Cl	-123
O=C(OCCc1ccccc1)C(O)S + C = CC(=O)OCCc1ccccc1 + OCS	12
O=C(OCCc1ccccc1)C(O)S + ClCl = O=C(OCCc1ccccc1Cl)C(O)S + Cl	-128
O=C(OCCc1ccccc1)C(O)[N+](=O)[O-] + ClCl = O=C(OCCc1ccccc1Cl)C(O)[N+](=O)[O-] + Cl	-120
O=C(OCCc1ccccc1)C(O)[N+](=O)[O-] + O[N+](=O)[O-] = O=C(OCCc1ccccc1[N+](=O)[O-])C(O)[N+](=O)[O-] + O	-113
O=C(OCCl)C(O)C(F)(F)F + ClCl = O=C(OCCl)C(O)(Cl)C(F)(F)F + Cl	-108
O=C(OCCl)C(O)C(F)(F)F = O=C(OCCl)C(=O)C(F)(F)F + [H][H]	130
O=C(OCCl)C(O)Cl + O = O=C(OCO)C(O)Cl + Cl	-13
O=C(OCCl)C(O)Cl + C = CC(O)Cl + O=COCCl	22
O=C(OCCl)C(O)O + ClCl = O=C(OCCl)C(O)(O)Cl + Cl	-132
O=C(OCCl)C(O)O + C = CC(=O)OCCl + OCO	10